Relaxed molecules, calculated positions (Å). Atoms in the order of the SMILES, hydrogens last

# C#CCC[S@](C)=O

atom x y z
C1 -0.555 -2.238 2.707
C2 -0.795 -1.660 1.677
C3 -1.053 -0.948 0.429
C4 0.163 -0.132 -0.002
S5 -0.239 0.744 -1.530
C6 1.274 1.706 -1.598
O7 -1.336 1.682 -1.195
H8 -0.358 -2.750 3.616
H9 -1.314 -1.665 -0.352
H10 -1.903 -0.277 0.550
H11 1.026 -0.771 -0.195
H12 0.417 0.616 0.750
H13 1.344 2.309 -0.694
H14 2.127 1.036 -1.692
H15 1.203 2.346 -2.472

# CC1=CCC[C@H]1C#N

atom x y z
C1 -0.973 -1.880 -0.552
C2 -0.100 -0.706 -0.276
C3 1.078 -0.400 -0.822
C4 1.687 0.844 -0.238
C5 0.505 1.487 0.504
C6 -0.452 0.311 0.797
C7 -1.861 0.705 0.779
N8 -2.976 1.013 0.746
H9 -1.103 -2.487 0.346
H10 -0.547 -2.507 -1.333
H11 -1.967 -1.558 -0.865
H12 1.571 -1.006 -1.570
H13 2.104 1.509 -0.993
H14 2.501 0.588 0.446
H15 -0.002 2.188 -0.157
H16 0.792 2.020 1.408
H17 -0.255 -0.121 1.783